# Electron affinities of radicals, computed (gas phase, 298.15 K, ±0.6 kcal/mol)

radical: anion, electron affinity (kcal/mol)
- C1=CN(Cc2ccccc2)C=C[N]1: C1=CN(Cc2ccccc2)C=C[N-]1, 15.5
- [CH2]C(=O)Oc1ncsn1: [CH2-]C(=O)Oc1ncsn1, 53.5
- [CH2]S(=O)(=O)CC(=O)C=C(O)c1ccc(N)cc1: [CH2-]S(=O)(=O)CC(=O)C=C(O)c1ccc(N)cc1, 58.5
- [CH2]S(=O)(=O)c1cccc(C(=O)NCOC)c1: [CH2-]S(=O)(=O)c1cccc(C(=O)NCOC)c1, 60.8
- CS(=O)(=O)CC(=O)C=C(O)c1ccc([NH])cc1: CS(=O)(=O)CC(=O)C=C(O)c1ccc([NH-])cc1, 67.4
- CS(=O)(=O)CC(=O)C=C([O])c1ccc(N)cc1: CS(=O)(=O)CC(=O)C=C([O-])c1ccc(N)cc1, 76.2
- CS(=O)(=O)[CH]C(=O)C=C(O)c1ccc(N)cc1: CS(=O)(=O)[CH-]C(=O)C=C(O)c1ccc(N)cc1, 77.6
- CP(C)C=CC(=O)OCB([O])O: CP(C)C=CC(=O)OCB([O-])O, 80.0
- COC[N]C(=O)c1cccc(S(C)(=O)=O)c1: COC[N-]C(=O)c1cccc(S(C)(=O)=O)c1, 80.3
- [O]C(=O)c1cc([N+](=O)[O-])no1: O=C([O-])c1cc([N+](=O)[O-])no1, 107.4